Electron affinities of radicals (calculated, gas phase, 298.15 K, ±2 kJ/mol):

radical                             anion                                electron affinity (kJ/mol)
C#Cc1cccc(C(=O)N[CH]C(=O)OC)c1      C#Cc1cccc(C(=O)N[CH-]C(=O)OC)c1      181
C#CCNC(=O)c1cccc([NH])c1            C#CCNC(=O)c1cccc([NH-])c1            192
C#CCNC(=O)c1cccc(C([CH2])=O)c1      C#CCNC(=O)c1cccc(C([CH2-])=O)c1      228
C#CCNC(=O)c1cccc(S([CH2])(=O)=O)c1  C#CCNC(=O)c1cccc(S([CH2-])(=O)=O)c1  251
C#Cc1cccc(C(=O)[N]C)c1              C#Cc1cccc(C(=O)[N-]C)c1              289
C#CC[N]C(=O)c1cccc(N)c1             C#CC[N-]C(=O)c1cccc(N)c1             301
C#CC[N]C(=O)c1cccc(N(C)C)c1         C#CC[N-]C(=O)c1cccc(N(C)C)c1         301
C#CC[N]C(=O)c1cccc(C)c1             C#CC[N-]C(=O)c1cccc(C)c1             304
C#CC[N]C(=O)c1cccc(CC)c1            C#CC[N-]C(=O)c1cccc(CC)c1            305
C#CC[N]C(=O)c1cccc(C(C)(C)C)c1      C#CC[N-]C(=O)c1cccc(C(C)(C)C)c1      307
C#Cc1cccc(C(=O)[N]CC(=O)OC)c1       C#Cc1cccc(C(=O)[N-]CC(=O)OC)c1       313
C#CC[N]C(=O)c1cccc(SC)c1            C#CC[N-]C(=O)c1cccc(SC)c1            316
[C]#CCNC(=O)c1cccc(N(C)C)c1         [C-]#CCNC(=O)c1cccc(N(C)C)c1         322
[C]#CCNC(=O)c1cccc(N)c1             [C-]#CCNC(=O)c1cccc(N)c1             325
[C]#Cc1cccc(C(=O)NCC(=O)OC)c1       [C-]#Cc1cccc(C(=O)NCC(=O)OC)c1       326
[C]#CCNC(=O)c1cccc(CC)c1            [C-]#CCNC(=O)c1cccc(CC)c1            327
C#CC[N]C(=O)c1cccc(Cl)c1            C#CC[N-]C(=O)c1cccc(Cl)c1            327
[C]#CCNC(=O)c1cccc(C)c1             [C-]#CCNC(=O)c1cccc(C)c1             327
[C]#CCNC(=O)c1cccc(C(C)(C)C)c1      [C-]#CCNC(=O)c1cccc(C(C)(C)C)c1      328
[C]#Cc1cccc(C(=O)NC)c1              [C-]#Cc1cccc(C(=O)NC)c1              329
C#CC[N]C(=O)c1cccc(C(C)=O)c1        C#CC[N-]C(=O)c1cccc(C(C)=O)c1        332
C#CC[N]C(=O)c1cccc(C=O)c1           C#CC[N-]C(=O)c1cccc(C=O)c1           336
[C]#CCNC(=O)c1cccc(Cl)c1            [C-]#CCNC(=O)c1cccc(Cl)c1            339
[C]#CCNC(=O)c1cccc(SC)c1            [C-]#CCNC(=O)c1cccc(SC)c1            343
[C]#CCNC(=O)c1cccc(C=O)c1           [C-]#CCNC(=O)c1cccc(C=O)c1           343
C#CC[N]C(=O)c1cccc(S(C)(=O)=O)c1    C#CC[N-]C(=O)c1cccc(S(C)(=O)=O)c1    345
[C]#CCNC(=O)c1cccc(S(C)(=O)=O)c1    [C-]#CCNC(=O)c1cccc(S(C)(=O)=O)c1    345
[C]#CCNC(=O)c1cccc(C(C)=O)c1        [C-]#CCNC(=O)c1cccc(C(C)=O)c1        352